Conformers (computed, gas phase, atoms numbered as in the SMILES, hydrogens last, ±0.1 kcal/mol):

**C=CC[C@H]1C[C@H]1/C=C/c1cccs1**

conformer: shape | relative energy (kcal/mol)
1: C1-C2-C3-C4 -118°; C2-C3-C4-C5 -150°; C5-C6-C7-C8 -148°; C7-C8-C9-C10 180° | 0.00
2: C1-C2-C3-C4 118°; C2-C3-C4-C5 -153°; C5-C6-C7-C8 -17°; C7-C8-C9-C10 176° | 0.41
3: C1-C2-C3-C4 5°; C2-C3-C4-C5 -154°; C5-C6-C7-C8 -22°; C7-C8-C9-C10 177° | 0.47
4: C1-C2-C3-C4 -117°; C2-C3-C4-C5 -152°; C5-C6-C7-C8 -14°; C7-C8-C9-C10 177° | 0.65
5: C1-C2-C3-C4 120°; C2-C3-C4-C5 81°; C5-C6-C7-C8 -21°; C7-C8-C9-C10 178° | 0.94

**C=CC[C@H]1C[C@H]1/C=C\c1cccs1**

1: C1-C2-C3-C4 -118°; C2-C3-C4-C5 -154°; C5-C6-C7-C8 174°; C7-C8-C9-C10 177° | 0.00
2: C1-C2-C3-C4 119°; C2-C3-C4-C5 86°; C5-C6-C7-C8 160°; C7-C8-C9-C10 177° | 0.41
3: C1-C2-C3-C4 -117°; C2-C3-C4-C5 -151°; C5-C6-C7-C8 178°; C7-C8-C9-C10 -20° | 0.53
4: C1-C2-C3-C4 114°; C2-C3-C4-C5 -158°; C5-C6-C7-C8 -179°; C7-C8-C9-C10 -23° | 1.32
5: C1-C2-C3-C4 120°; C2-C3-C4-C5 86°; C5-C6-C7-C8 178°; C7-C8-C9-C10 -23° | 1.39

**C=CC[C@H]1C[C@@H]1/C=C/c1cccs1**

1: C1-C2-C3-C4 119°; C2-C3-C4-C5 85°; C5-C6-C7-C8 147°; C7-C8-C9-C10 4° | 0.00
2: C1-C2-C3-C4 3°; C2-C3-C4-C5 -153°; C5-C6-C7-C8 -37°; C7-C8-C9-C10 -180° | 0.01
3: C1-C2-C3-C4 -3°; C2-C3-C4-C5 85°; C5-C6-C7-C8 147°; C7-C8-C9-C10 3° | 0.13
4: C1-C2-C3-C4 -119°; C2-C3-C4-C5 83°; C5-C6-C7-C8 146°; C7-C8-C9-C10 -9° | 0.27
5: C1-C2-C3-C4 -122°; C2-C3-C4-C5 -155°; C5-C6-C7-C8 -38°; C7-C8-C9-C10 179° | 0.47

**C=CC[C@H]1C[C@@H]1/C=C\c1cccs1**

1: C1-C2-C3-C4 3°; C2-C3-C4-C5 -153°; C5-C6-C7-C8 158°; C7-C8-C9-C10 32° | 0.00
2: C1-C2-C3-C4 -119°; C2-C3-C4-C5 -152°; C5-C6-C7-C8 163°; C7-C8-C9-C10 -174° | 0.14
3: C1-C2-C3-C4 7°; C2-C3-C4-C5 -151°; C5-C6-C7-C8 139°; C7-C8-C9-C10 -35° | 0.87
4: C1-C2-C3-C4 -118°; C2-C3-C4-C5 83°; C5-C6-C7-C8 163°; C7-C8-C9-C10 32° | 1.32
5: C1-C2-C3-C4 111°; C2-C3-C4-C5 -40°; C5-C6-C7-C8 165°; C7-C8-C9-C10 32° | 1.72

**C1CC[C@H]2[C@H](C1)CC[C@H]1CNCS[C@H]12**

1: C14 on C4 equatorial; C7 on C5 equatorial; C3 on C4 equatorial; C6 on C5 equatorial; C10 on C9 equatorial; S13 on C14 axial; C8 on C9 axial; C4 on C14 equatorial | 0.00
2: differs in other angles | 5.38

**C1CC[C@H]2[C@H](C1)CC[C@H]1CNCS[C@@H]12**

1: C14 on C4 equatorial; C7 on C5 equatorial; C3 on C4 equatorial; C6 on C5 equatorial; C10 on C9 equatorial; S13 on C14 equatorial; C8 on C9 equatorial; C4 on C14 equatorial | 0.00
2: differs in other angles | 2.03
3: differs in other angles | 3.23